Computed geometry and vibrations (isolated molecules, Å, at the energy minimum)

C=C(/C=C\c1cccs1)OC(F)(F)F, C9H7F3OS

Vibrational wavenumbers, cm⁻¹: 25, 32, 38, 92, 116, 144, 193, 220, 288, 366, 396, 434, 465, 479, 547, 562, 579, 615, 627, 660, 688, 716, 736, 762, 780, 789, 850, 861, 876, 909, 919, 934, 990, 1022, 1072, 1099, 1176, 1212, 1221, 1242, 1280, 1300, 1310, 1371, 1417, 1447, 1479, 1553, 1679, 1708, 3152, 3175, 3178, 3209, 3228, 3252, 3278
Zero-point energy: 375 kJ/mol
Entropy at 298.15 K (vibrations below 60 cm^-1 counted as 60): 472.1 J/(mol K)
Rotational constants (GHz): 1.292, 0.348, 0.345

21
C=C(/C=C\c1cccs1)OC(F)(F)F
C 2.49 -0.73 1.83
C -1.66 -0.62 -2.11
F 1.37 -1.45 1.81
C 1.27 1.09 0.96
H 0.82 0.14 -2.33
C -3.13 -0.84 -0.34
C -2.95 -1.03 -1.68
S -1.74 -0.17 0.40
H -4.00 -1.06 0.25
O 2.25 0.60 1.84
C -0.88 -0.12 -1.09
C 0.50 0.29 -1.30
C 0.38 1.93 1.48
H -1.31 -0.69 -3.13
H -0.33 2.43 0.83
H 0.36 2.13 2.54
H 2.43 0.90 -0.85
F 3.22 -1.11 0.77
F 3.18 -1.02 2.92
C 1.44 0.75 -0.45
H -3.71 -1.44 -2.34

O[C@H](S)C[C@H]1CO1, C4H8O2S

Vibrational wavenumbers, cm⁻¹: 64, 118, 186, 228, 289, 347, 394, 412, 483, 600, 695, 785, 861, 869, 925, 952, 1012, 1069, 1103, 1155, 1163, 1181, 1260, 1275, 1294, 1306, 1360, 1453, 1461, 1478, 1533, 2718, 3053, 3106, 3110, 3119, 3151, 3217, 3758
Zero-point energy: 314 kJ/mol
Entropy at 298.15 K (vibrations below 60 cm^-1 counted as 60): 366.1 J/(mol K)
Rotational constants (GHz): 3.889, 1.412, 1.283

15
O[C@H](S)C[C@H]1CO1
S 2.36 0.71 0.28
H -0.08 -0.08 1.79
H 3.16 0.36 1.28
O -1.37 0.92 0.57
C 1.21 -0.70 0.50
C -0.61 0.64 -0.62
O 0.63 -0.73 1.78
H 1.80 -1.61 0.41
C -2.07 0.66 -0.65
H -2.59 1.51 -1.06
H 0.64 -0.80 -1.57
H -0.53 -1.48 -0.43
H -2.61 -0.28 -0.67
C 0.16 -0.65 -0.60
H -0.09 1.51 -1.00